# Electron affinities of radicals, calculated (gas phase, 298.15 K, machine-learned potential, ±0.02 eV)

radical: anion | electron affinity (eV)
O=C1[CH]CC(c2ccccc2)CC1C1CC1: O=C1[CH-]CC(c2ccccc2)CC1C1CC1 | 1.853
O=C1CCC(c2ccccc2)C[C]1C1CC1: O=C1CCC(c2ccccc2)C[C-]1C1CC1 | 1.593
[NH]S(=O)(=O)c1nnco1: [NH-]S(=O)(=O)c1nnco1 | 4.043
[CH2]C(=O)NC1CCC(=O)C(C=O)C1: [CH2-]C(=O)NC1CCC(=O)C(C=O)C1 | 1.863
CC(=O)[N]C1CCC(=O)C(C=O)C1: CC(=O)[N-]C1CCC(=O)C(C=O)C1 | 3.285
CC(=O)NC1C[CH]C(=O)C(C=O)C1: CC(=O)NC1C[CH-]C(=O)C(C=O)C1 | 2.403
CC(=O)NC1CCC(=O)[C](C=O)C1: CC(=O)NC1CCC(=O)[C-](C=O)C1 | 2.948